# Conformers, computed (isolated molecules, atoms numbered as in the SMILES, hydrogens last, from a machine-learned potential, ±0.4 kJ/mol)

## COc1c(S)cc(Br)c(CO)c1CCO

| conformer | shape | relative energy (kJ/mol) |
| --- | --- | --- |
| 1 | C1-O2-C3-C4 88°; C3-C4-S5-H19 18°; C7-C9-C10-O11 78°; C9-C10-O11-H23 -66°; C9-C12-C13-C14 82°; hydrogen bond O15-H···O11 1.95 Å | 0.0 |
| 2 | C1-O2-C3-C4 85°; C3-C4-S5-H19 21°; C7-C9-C10-O11 -86°; C9-C10-O11-H23 66°; C9-C12-C13-C14 92° | 5.7 |
| 3 | C1-O2-C3-C4 86°; C3-C4-S5-H19 18°; C7-C9-C10-O11 80°; C9-C10-O11-H23 -175°; C9-C12-C13-C14 87°; hydrogen bond O15-H···O11 1.94 Å | 6.8 |
| 4 | C1-O2-C3-C4 87°; C3-C4-S5-H19 17°; C7-C9-C10-O11 -82°; C9-C10-O11-H23 67°; C9-C12-C13-C14 90° | 8.8 |
| 5 | C1-O2-C3-C4 -71°; C3-C4-S5-H19 179°; C7-C9-C10-O11 87°; C9-C10-O11-H23 60°; C9-C12-C13-C14 99°; hydrogen bond O11-H···O15 1.91 Å | 12.2 |

## COC(=O)c1cc(S(C)(=O)=O)nc(C(=O)OC)n1

| conformer | shape | relative energy (kJ/mol) |
| --- | --- | --- |
| 1 | C1-O2-C3-O4 0°; O2-C3-C5-C6 177°; C6-C7-S8-C9 148°; N12-C13-C14-O15 20°; C13-C14-O16-C17 -180° | 0.0 |
| 2 | C1-O2-C3-O4 0°; O2-C3-C5-C6 180°; C6-C7-S8-C9 -180°; N12-C13-C14-O15 0°; C13-C14-O16-C17 180° | 1.3 |
| 3 | C1-O2-C3-O4 0°; O2-C3-C5-C6 180°; C6-C7-S8-C9 141°; N12-C13-C14-O15 -174°; C13-C14-O16-C17 -179° | 1.9 |
| 4 | C1-O2-C3-O4 0°; O2-C3-C5-C6 0°; C6-C7-S8-C9 -179°; N12-C13-C14-O15 0°; C13-C14-O16-C17 -180° | 4.5 |
| 5 | C1-O2-C3-O4 0°; O2-C3-C5-C6 1°; C6-C7-S8-C9 178°; N12-C13-C14-O15 -180°; C13-C14-O16-C17 -180° | 8.4 |